## Calculated conformers (gas phase, atoms numbered as in the SMILES, hydrogens last, ±0.4 kJ/mol)

### C[S@](=O)C[C@H](O)[C@@H](O)C(F)(F)F

{"conformer": "1", "shape": "C1-S2-C4-C5 176°; S2-C4-C5-O6 60°; C4-C5-O6-H19 -104°; C4-C5-C7-O8 88°; C5-C7-O8-H21 -82°; hydrogen bond O6-H···O8 2.05 Å; hydrogen bond O8-H···O3 1.80 Å", "energy_above_the_lowest_kj_per_mol": 0.00}
{"conformer": "2", "shape": "C1-S2-C4-C5 163°; S2-C4-C5-O6 -70°; C4-C5-O6-H19 47°; C4-C5-C7-O8 70°; C5-C7-O8-H21 44°; hydrogen bond O6-H···O3 1.86 Å; hydrogen bond O8-H···O6 2.13 Å", "energy_above_the_lowest_kj_per_mol": 1.63}
{"conformer": "3", "shape": "C1-S2-C4-C5 162°; S2-C4-C5-O6 -72°; C4-C5-O6-H19 53°; C4-C5-C7-O8 170°; C5-C7-O8-H21 -37°; hydrogen bond O6-H···O3 1.86 Å; hydrogen bond O8-H···O6 2.02 Å", "energy_above_the_lowest_kj_per_mol": 3.86}
{"conformer": "4", "shape": "C1-S2-C4-C5 163°; S2-C4-C5-O6 -75°; C4-C5-O6-H19 51°; C4-C5-C7-O8 -62°; C5-C7-O8-H21 -173°; hydrogen bond O6-H···O3 1.92 Å", "energy_above_the_lowest_kj_per_mol": 11.04}
{"conformer": "5", "shape": "C1-S2-C4-C5 98°; S2-C4-C5-O6 57°; C4-C5-O6-H19 -55°; C4-C5-C7-O8 173°; C5-C7-O8-H21 -34°; hydrogen bond O6-H···O3 1.84 Å; hydrogen bond O8-H···O6 2.05 Å", "energy_above_the_lowest_kj_per_mol": 13.13}

### C[S@](=O)C[C@@H](O)[C@H](O)C(F)(F)F

{"conformer": "1", "shape": "C1-S2-C4-C5 72°; S2-C4-C5-O6 63°; C4-C5-O6-H19 -49°; C4-C5-C7-O8 -72°; C5-C7-O8-H21 -41°; hydrogen bond O6-H···O3 1.82 Å; hydrogen bond O8-H···O6 2.09 Å", "energy_above_the_lowest_kj_per_mol": 0.00}
{"conformer": "2", "shape": "C1-S2-C4-C5 77°; S2-C4-C5-O6 69°; C4-C5-O6-H19 -60°; C4-C5-C7-O8 -170°; C5-C7-O8-H21 37°; hydrogen bond O6-H···O3 1.85 Å; hydrogen bond O8-H···O6 2.02 Å", "energy_above_the_lowest_kj_per_mol": 0.49}
{"conformer": "3", "shape": "C1-S2-C4-C5 161°; S2-C4-C5-O6 -68°; C4-C5-O6-H19 45°; C4-C5-C7-O8 -175°; C5-C7-O8-H21 37°; hydrogen bond O6-H···O3 1.86 Å; hydrogen bond O8-H···O6 2.08 Å", "energy_above_the_lowest_kj_per_mol": 1.85}
{"conformer": "4", "shape": "C1-S2-C4-C5 -176°; S2-C4-C5-O6 -171°; C4-C5-O6-H19 80°; C4-C5-C7-O8 -54°; C5-C7-O8-H21 88°; hydrogen bond O8-H···O3 1.91 Å", "energy_above_the_lowest_kj_per_mol": 4.10}

### Cn1ccnc1Cc1snnc1C(N)=O

{"conformer": "1", "shape": "N5-C6-C7-C8 73°; C6-C7-C8-S9 -65°; N11-C12-C13-N14 -6°; C12-C13-N14-H23 178°", "energy_above_the_lowest_kj_per_mol": 0.00}
{"conformer": "2", "shape": "N5-C6-C7-C8 70°; C6-C7-C8-S9 -67°; N11-C12-C13-N14 -7°; C12-C13-N14-H23 177°", "energy_above_the_lowest_kj_per_mol": 0.02}
{"conformer": "3", "shape": "N5-C6-C7-C8 97°; C6-C7-C8-S9 -60°; N11-C12-C13-N14 -5°; C12-C13-N14-H23 179°", "energy_above_the_lowest_kj_per_mol": 0.54}